Computed forces (±0.009 eV/Å), one bond to hydrogen stretched or pressed. Atoms in the order of the SMILES, hydrogens last

molecule	bond	relaxed length (Å)	length (Å)	force on H, away from its neighbour (eV/Å)	energy above the relaxed shape (eV)
CC[C@H]1C=CCC[C@@H]1CCO	C7–H22	1.091	1.309	-3.875	0.521
COc1ccc([C@H]2N[C@@H]2N)cc1	N10–H22	1.011	1.111	-3.187	0.177